## Computed bonds broken and formed (gas phase, 298.15 K, bond dissociation enthalpies in kJ/mol, ±2 kJ/mol)

CON1CC1CC(C)=O + N (ammonia) → CC(=O)CC1CN1N + CO (methanol)
Broken: N-O in CON1CC1CC(C)=O 227.9, N-H in N (ammonia) 448.6
Formed: N-N in CC(=O)CC1CN1N 263.9, O-H in CO (methanol) 438.1
ΔH = 676.5 - 702.0 = -25.5 kJ/mol

NC(=O)CC(S)C(=O)O + Cl (hydrogen chloride) → NC(=O)CC(S)(Cl)C(=O)O + [H][H] (hydrogen)
Broken: C-H in NC(=O)CC(S)C(=O)O 348.4, Cl-H in Cl (hydrogen chloride) 431.1
Formed: C-Cl in NC(=O)CC(S)(Cl)C(=O)O 260.0, H-H in [H][H] (hydrogen) 435.4
ΔH = 779.5 - 695.4 = 84.1 kJ/mol

O=CCC(O)CCO + N (ammonia) → NCC(O)CCO + C=O (formaldehyde)
Broken: C-C in O=CCC(O)CCO 358.8, N-H in N (ammonia) 448.6
Formed: C-N in NCC(O)CCO 375.9, C-H in C=O (formaldehyde) 368.5
ΔH = 807.4 - 744.4 = 63.0 kJ/mol

N#CCPCN + F (hydrogen fluoride) → NCF + N#CCP
Broken: C-P in N#CCPCN 278.1, F-H in F (hydrogen fluoride) 570.3
Formed: C-F in NCF 475.2, P-H in N#CCP 344.3
ΔH = 848.4 - 819.5 = 28.9 kJ/mol